Calculated conformers (isolated molecules, atoms numbered as in the SMILES, hydrogens last, ±0.1 kcal/mol)

CC(=O)Nc1cccc2cc[nH]c12

conformer: shape, ΔE (kcal/mol)
1: C1-C2-N4-C5 -176°; C2-N4-C5-C6 156°; hydrogen bond N12-H···O3 1.87 Å, 0.00
2: C1-C2-N4-C5 3°; C2-N4-C5-C6 99°, 4.06
3: C1-C2-N4-C5 177°; C2-N4-C5-C6 -27°, 5.56

Cc1ccnnc1[C@@H](CO)[C@@H]1OC[C@@H](C(F)F)CCS1

1: N6-C7-C8-C9 -49°; C7-C8-C9-O10 71°; C8-C9-O10-H29 -53°; C7-C8-C11-O12 -179°; C13-C14-C15-F16 -63°; hydrogen bond O10-H···N6 2.00 Å, 0.00
2: N6-C7-C8-C9 -71°; C7-C8-C9-O10 -62°; C8-C9-O10-H29 175°; C7-C8-C11-O12 -177°; C13-C14-C15-F16 -177°, 0.73
3: N6-C7-C8-C9 -21°; C7-C8-C9-O10 -56°; C8-C9-O10-H29 75°; C7-C8-C11-O12 -66°; C13-C14-C15-F16 -61°; hydrogen bond O10-H···N6 2.23 Å, 1.98
4: N6-C7-C8-C9 -42°; C7-C8-C9-O10 -70°; C8-C9-O10-H29 151°; C7-C8-C11-O12 54°; C13-C14-C15-F16 -177°, 2.49
5: N6-C7-C8-C9 -64°; C7-C8-C9-O10 -166°; C8-C9-O10-H29 -62°; C7-C8-C11-O12 -172°; C13-C14-C15-F16 61°; hydrogen bond O10-H···O12 2.04 Å, 2.82

Cc1ccnnc1[C@@H](CO)[C@@H]1OC[C@H](C(F)F)CCS1

1: N6-C7-C8-C9 -50°; C7-C8-C9-O10 72°; C8-C9-O10-H29 -51°; C7-C8-C11-O12 180°; C13-C14-C15-F16 179°; hydrogen bond O10-H···N6 2.01 Å, 0.00
2: N6-C7-C8-C9 -39°; C7-C8-C9-O10 75°; C8-C9-O10-H29 -53°; C7-C8-C11-O12 74°; C13-C14-C15-F16 171°; hydrogen bond O10-H···N6 2.10 Å, 0.82
3: N6-C7-C8-C9 -65°; C7-C8-C9-O10 -162°; C8-C9-O10-H29 -51°; C7-C8-C11-O12 -178°; C13-C14-C15-F16 -60°; hydrogen bond O10-H···O12 2.02 Å, 2.51
4: N6-C7-C8-C9 -36°; C7-C8-C9-O10 -170°; C8-C9-O10-H29 -172°; C7-C8-C11-O12 64°; C13-C14-C15-F16 -80°, 3.27
5: N6-C7-C8-C9 -38°; C7-C8-C9-O10 75°; C8-C9-O10-H29 -54°; C7-C8-C11-O12 82°; C13-C14-C15-F16 -69°; hydrogen bond O10-H···N6 2.10 Å, 4.01

Cc1ccnnc1[C@@H](CO)[C@H]1OC[C@@H](C(F)F)CCS1

1: N6-C7-C8-C9 -41°; C7-C8-C9-O10 71°; C8-C9-O10-H29 -55°; C7-C8-C11-O12 47°; C13-C14-C15-F16 65°; hydrogen bond O10-H···N6 2.00 Å, 0.00
2: N6-C7-C8-C9 -40°; C7-C8-C9-O10 71°; C8-C9-O10-H29 -55°; C7-C8-C11-O12 48°; C13-C14-C15-F16 -176°; hydrogen bond O10-H···N6 1.99 Å, 1.00
3: N6-C7-C8-C9 -54°; C7-C8-C9-O10 -53°; C8-C9-O10-H29 79°; C7-C8-C11-O12 57°; C13-C14-C15-F16 -59°, 2.89
4: N6-C7-C8-C9 -68°; C7-C8-C9-O10 -61°; C8-C9-O10-H29 -89°; C7-C8-C11-O12 55°; C13-C14-C15-F16 -54°, 3.63
5: N6-C7-C8-C9 -65°; C7-C8-C9-O10 -61°; C8-C9-O10-H29 171°; C7-C8-C11-O12 60°; C13-C14-C15-F16 -177°, 5.71

Cc1ccnnc1[C@@H](CO)[C@H]1OC[C@H](C(F)F)CCS1

1: N6-C7-C8-C9 -43°; C7-C8-C9-O10 72°; C8-C9-O10-H29 -55°; C7-C8-C11-O12 47°; C13-C14-C15-F16 58°; hydrogen bond O10-H···N6 2.00 Å, 0.00
2: N6-C7-C8-C9 -42°; C7-C8-C9-O10 71°; C8-C9-O10-H29 -55°; C7-C8-C11-O12 53°; C13-C14-C15-F16 -62°; hydrogen bond O10-H···N6 2.00 Å, 0.39
3: N6-C7-C8-C9 -54°; C7-C8-C9-O10 -153°; C8-C9-O10-H29 -66°; C7-C8-C11-O12 63°; C13-C14-C15-F16 176°, 0.62
4: N6-C7-C8-C9 -71°; C7-C8-C9-O10 -64°; C8-C9-O10-H29 174°; C7-C8-C11-O12 56°; C13-C14-C15-F16 -64°, 1.62
5: N6-C7-C8-C9 -58°; C7-C8-C9-O10 -157°; C8-C9-O10-H29 -73°; C7-C8-C11-O12 57°; C13-C14-C15-F16 63°, 1.98